**Geometry and vibrations of C#C[C@H]1CCC[C@H](OC)O1, C8H12O2 (calculated, isolated molecules, Å, at the energy minimum)**

22
C#C[C@H]1CCC[C@H](OC)O1
H -1.348 2.132 -0.061
H 4.191 -0.267 -2.291
O -0.022 0.016 -1.090
C 1.105 -0.046 -0.213
H 1.028 -0.952 0.397
H -2.327 -2.212 -1.167
C -0.154 1.247 1.502
C -1.342 1.226 0.548
H -2.000 0.101 -1.191
C 2.301 -0.142 -1.047
H -0.174 2.153 2.109
H -0.221 0.397 2.183
H -0.578 -2.448 -0.982
H -2.287 1.174 1.088
C 3.309 -0.206 -1.703
H -1.698 -3.120 0.226
H 2.009 1.085 1.368
C -1.253 0.042 -0.394
O -1.449 -1.121 0.360
H 1.275 2.060 0.094
C 1.144 1.168 0.709
C -1.511 -2.287 -0.444

Vibrational wavenumbers, cm⁻¹: 80, 103, 136, 144, 198, 229, 300, 315, 367, 419, 487, 499, 532, 588, 640, 671, 715, 816, 873, 888, 916, 958, 982, 1059, 1080, 1086, 1100, 1132, 1169, 1188, 1193, 1232, 1246, 1293, 1332, 1368, 1371, 1391, 1398, 1402, 1413, 1478, 1480, 1487, 1498, 1503, 1522, 2182, 3016, 3017, 3030, 3048, 3050, 3055, 3089, 3094, 3104, 3112, 3149, 3466
Zero-point energy: 495 kJ/mol
Entropy at 298.15 K (vibrations below 60 cm^-1 counted as 60): 406.2 J/(mol K)
Rotational constants (GHz): 1.914, 1.114, 0.806